Relaxed molecules, calculated positions (Å). Atoms in the order of the SMILES, hydrogens last

atom x y z
N1 -0.380 -1.072 1.231
C2 0.058 0.231 0.963
Br3 1.580 0.846 2.154
C4 0.562 0.412 -0.454
C5 -0.497 0.157 -1.503
F6 -0.085 0.623 -2.690
F7 -1.645 0.779 -1.210
F8 -0.769 -1.138 -1.666
H9 0.316 -1.776 1.036
H10 -0.733 -1.186 2.169
H11 -0.715 0.949 1.210
H12 0.911 1.432 -0.588
H13 1.398 -0.258 -0.653

Bonds of each atom but hydrogen, with their lengths:
N1: C2 1.401, H9 1.009, H10 1.009
C2: N1 1.401, Br3 2.028, C4 1.515, H11 1.084
Br3: C2 2.028
C4: C2 1.515, C5 1.512, H12 1.086, H13 1.090
C5: C4 1.512, F6 1.340, F7 1.338, F8 1.333
F6: C5 1.340
F7: C5 1.338
F8: C5 1.333

SMILES: N[C@@H](Br)CC(F)(F)F

---

atom x y z
C1 -2.299 -3.515 -1.468
O2 -1.285 -2.660 -1.957
C3 -0.726 -1.797 -1.069
C4 0.277 -0.968 -1.580
C5 0.908 -0.056 -0.756
C6 0.564 0.055 0.598
C7 1.258 1.066 1.483
C8 1.051 2.460 0.993
O9 -0.254 2.888 0.840
C10 2.017 3.338 0.718
O11 1.777 4.600 0.266
C12 -0.439 -0.768 1.086
C13 -1.090 -1.696 0.268
H14 -2.607 -4.127 -2.310
H15 -3.154 -2.945 -1.101
H16 -1.923 -4.158 -0.670
H17 0.542 -1.059 -2.623
H18 1.677 0.590 -1.161
H19 0.870 0.970 2.500
H20 2.330 0.868 1.521
H21 -0.788 2.134 0.574
H22 3.061 3.111 0.857
H23 0.822 4.687 0.176
H24 -0.725 -0.698 2.128
H25 -1.863 -2.321 0.687

Bonds of each atom but hydrogen, with their lengths:
C1: O2 1.414, H14 1.086, H15 1.091, H16 1.092
O2: C1 1.414, C3 1.359
C3: O2 1.359, C4 1.398, C13 1.389
C4: C3 1.398, C5 1.382, H17 1.080
C5: C4 1.382, C6 1.401, H18 1.083
C6: C5 1.401, C7 1.512, C12 1.386
C7: C6 1.512, C8 1.492, H19 1.093, H20 1.091
C8: C7 1.492, O9 1.382, C10 1.334
O9: C8 1.382, H21 0.961
C10: C8 1.334, O11 1.362, H22 1.077
O11: C10 1.362, H23 0.963
C12: C6 1.386, C13 1.398, H24 1.083
C13: C3 1.389, C12 1.398, H25 1.079

Double bond: C8=C10
Aromatic bonds: C3:C4, C3:C13, C4:C5, C5:C6, C6:C12, C12:C13

SMILES: COc1ccc(C/C(O)=C/O)cc1

---

atom x y z
C1 -0.897 1.130 3.330
C2 -0.406 0.418 2.492
C3 0.164 -0.451 1.460
C4 -0.838 -0.755 0.381
C5 -0.678 -0.557 -0.934
C6 0.500 0.003 -1.567
N7 0.509 0.116 -2.844
O8 1.716 0.673 -3.271
H9 -1.323 1.759 4.071
H10 1.061 0.013 1.054
H11 0.479 -1.386 1.930
H12 -1.775 -1.173 0.726
H13 -1.479 -0.827 -1.610
H14 1.363 0.328 -0.994
H15 1.605 0.709 -4.224

Bonds of each atom but hydrogen, with their lengths:
C1: C2 1.204, H9 1.061
C2: C1 1.204, C3 1.465
C3: C2 1.465, C4 1.504, H10 1.088, H11 1.093
C4: C3 1.504, C5 1.339, H12 1.082
C5: C4 1.339, C6 1.450, H13 1.082
C6: C5 1.450, N7 1.282, H14 1.086
N7: C6 1.282, O8 1.396
O8: N7 1.396, H15 0.960

Double bonds: C4=C5, C6=N7
Triple bond: C1#C2

SMILES: C#CC/C=C\C=N\O

---

atom x y z
C1 3.492 0.385 1.350
S2 2.075 1.358 0.942
O3 1.113 1.181 1.994
O4 2.520 2.680 0.606
C5 1.469 0.586 -0.542
C6 0.362 1.406 -1.198
C7 -0.975 1.390 -0.449
C8 -1.532 0.000 -0.292
C9 -1.426 -0.685 0.918
C10 -1.906 -1.984 1.054
C11 -2.494 -2.588 -0.041
F12 -2.964 -3.842 0.081
C13 -2.621 -1.944 -1.258
C14 -2.136 -0.647 -1.373
H15 3.866 0.790 2.287
H16 3.190 -0.650 1.482
H17 4.239 0.489 0.567
H18 1.130 -0.414 -0.268
H19 2.331 0.507 -1.204
H20 0.708 2.433 -1.318
H21 0.213 0.995 -2.200
H22 -1.680 2.004 -1.011
H23 -0.855 1.848 0.531
H24 -0.953 -0.197 1.760
H25 -1.833 -2.522 1.988
H26 -3.096 -2.450 -2.086
H27 -2.238 -0.127 -2.317

Bonds of each atom but hydrogen, with their lengths:
C1: S2 1.767, H15 1.087, H16 1.086, H17 1.087
S2: C1 1.767, O3 1.436, O4 1.435, C5 1.779
O3: S2 1.436
O4: S2 1.435
C5: S2 1.779, C6 1.526, H18 1.091, H19 1.090
C6: C5 1.526, C7 1.533, H20 1.090, H21 1.093
C7: C6 1.533, C8 1.506, H22 1.091, H23 1.088
C8: C7 1.506, C9 1.394, C14 1.397
C9: C8 1.394, C10 1.392, H24 1.082
C10: C9 1.392, C11 1.382, H25 1.080
C11: C10 1.382, F12 1.345, C13 1.383
F12: C11 1.345
C13: C11 1.383, C14 1.389, H26 1.080
C14: C8 1.397, C13 1.389, H27 1.083

Double bonds: S2=O3, S2=O4
Aromatic bonds: C8:C9, C8:C14, C9:C10, C10:C11, C11:C13, C13:C14

SMILES: CS(=O)(=O)CCCc1ccc(F)cc1

---

atom x y z
C1 -1.650 -3.276 -0.985
C2 -1.003 -2.319 -1.327
C3 -0.222 -1.142 -1.710
C4 0.149 -0.315 -0.525
C5 1.305 0.148 -0.031
C6 0.642 0.824 1.149
C7 0.768 2.318 1.213
F8 0.423 2.913 0.065
F9 2.027 2.689 1.485
F10 -0.012 2.834 2.172
C11 -0.705 0.294 0.568
H12 -2.217 -4.125 -0.694
H13 -0.811 -0.539 -2.404
H14 0.681 -1.452 -2.237
H15 2.339 0.071 -0.334
H16 0.902 0.431 2.132
H17 -1.399 1.069 0.249
H18 -1.220 -0.419 1.211

Bonds of each atom but hydrogen, with their lengths:
C1: C2 1.205, H12 1.062
C2: C1 1.205, C3 1.464
C3: C2 1.464, C4 1.492, H13 1.092, H14 1.091
C4: C3 1.492, C5 1.340, C11 1.515
C5: C4 1.340, C6 1.513, H15 1.080
C6: C5 1.513, C7 1.501, C11 1.560, H16 1.090
C7: C6 1.501, F8 1.338, F9 1.340, F10 1.340
F8: C7 1.338
F9: C7 1.340
F10: C7 1.340
C11: C4 1.515, C6 1.560, H17 1.088, H18 1.090

Double bond: C4=C5
Triple bond: C1#C2

SMILES: C#CCC1=C[C@@H](C(F)(F)F)C1

---

atom x y z
O1 0.819 0.988 -1.548
C2 1.371 0.387 -0.662
O3 2.696 0.460 -0.443
C4 0.682 -0.512 0.323
C5 -0.776 -0.680 -0.036
C6 -1.665 0.501 0.271
O7 -2.076 -0.160 1.494
O8 -1.473 -1.433 0.989
H9 3.052 1.063 -1.108
H10 1.190 -1.475 0.349
H11 0.772 -0.077 1.320
H12 -0.902 -1.142 -1.012
H13 -1.181 1.454 0.471
H14 -2.505 0.624 -0.410

Bonds of each atom but hydrogen, with their lengths:
O1: C2 1.205
C2: O1 1.205, O3 1.345, C4 1.501
O3: C2 1.345, H9 0.966
C4: C2 1.501, C5 1.511, H10 1.089, H11 1.091
C5: C4 1.511, C6 1.510, O8 1.450, H12 1.087
C6: C5 1.510, O7 1.450, H13 1.087, H14 1.088
O7: C6 1.450, O8 1.496
O8: C5 1.450, O7 1.496

Double bond: O1=C2

SMILES: O=C(O)C[C@@H]1COO1